## Enthalpies of isomers (computed, gas phase, 298.15 K, ±0.8 kJ/mol)

### C11H19NO3

isomer: enthalpy above the lowest of these (kJ/mol)
- C[C@@H]([C@H]1CCCOC1)[C@@H]1O[C@H]2NC[C@H]2O1: 0
- C[C@@H]([C@@H]1CCCOC1)[C@H]1O[C@H]2CN[C@H]2O1: 8
- C[C@@H]([C@@H]1CCCOC1)[C@@H]1O[C@@H]2CN[C@H]2O1: 180
- C[C@@H]([C@@H]1CCCOC1)[C@H]1O[C@@H]2CN[C@H]2O1: 190

### C6H8F3N

- NC/C=C/C=C/C(F)(F)F: 0
- NC/C=C\C=C\C(F)(F)F: 7
- NC/C=C/C=C\C(F)(F)F: 11
- NC/C=C\C=C/C(F)(F)F: 18

### C7H8N2

- C=C/C=C/C=N/CC#N: 0
- C=C/C=C\C=N\CC#N: 9
- C=C/C=C/C=N\CC#N: 11
- C=C/C=C\C=N/CC#N: 21